Relaxed molecules, calculated positions (Å). Atoms in the order of the SMILES, hydrogens last

atom,x (Å),y (Å),z (Å)
C1,2.040,2.918,2.592
C2,1.608,1.703,1.812
O3,1.592,1.692,0.592
N4,1.244,0.626,2.559
C5,0.732,-0.589,1.976
S6,-1.070,-0.754,2.043
C7,-1.536,0.262,0.609
C8,-1.259,-0.416,-0.701
C9,-2.050,-1.491,-1.114
C10,-1.806,-2.129,-2.317
C11,-0.748,-1.697,-3.124
C12,-0.486,-2.358,-4.370
N13,-0.275,-2.894,-5.375
C14,0.051,-0.631,-2.720
C15,-0.206,0.008,-1.511
H16,1.309,3.708,2.433
H17,2.137,2.731,3.659
H18,2.991,3.261,2.195
H19,1.170,0.739,3.553
H20,1.065,-0.633,0.942
H21,1.126,-1.447,2.515
H22,-2.605,0.436,0.734
H23,-1.023,1.219,0.671
H24,-2.861,-1.830,-0.483
H25,-2.422,-2.956,-2.640
H26,0.868,-0.306,-3.347
H27,0.417,0.829,-1.186

SMILES: CC(=O)NCSCc1ccc(C#N)cc1


atom,x (Å),y (Å),z (Å)
N1,3.300,-1.892,-0.225
N2,2.317,-1.401,-0.459
N3,1.204,-0.931,-0.782
C4,0.946,0.312,-0.125
O5,1.723,0.829,0.638
C6,-0.405,0.836,-0.474
Si7,-1.749,0.073,0.611
H8,-0.405,1.914,-0.322
H9,-0.640,0.607,-1.513
H10,-1.437,0.325,2.028
H11,-1.822,-1.377,0.365
H12,-3.034,0.703,0.260

SMILES: [N-]=[N+]=NC(=O)C[SiH3]


atom,x (Å),y (Å),z (Å)
O1,1.677,-0.145,-0.497
C2,0.509,-0.133,-0.266
C3,-0.233,-1.122,0.594
C4,0.660,-1.649,1.686
F5,0.016,-2.648,2.342
F6,0.901,-0.666,2.589
O7,-0.392,0.772,-0.764
N8,0.203,1.677,-1.648
C9,-0.618,2.554,-2.048
Br10,-2.424,2.715,-1.567
H11,-1.121,-0.673,1.031
H12,-0.542,-1.953,-0.041
H13,1.616,-2.023,1.329
H14,-0.253,3.297,-2.739

SMILES: O=C(CC(F)F)O/N=C\Br